Proton affinities of Cc1cc(NO)cc(C(F)F)c1, calculated (gas phase, 298.15 K, ±2 kJ/mol):

ion formed                 atom  proton affinity (kJ/mol)
Cc1cc([NH2+]O)cc(C(F)F)c1  N     859.6